Vibrations (calculated, gas phase, harmonic)

**NC(=O)[C@@H]1C[N@@]1Oc1ccccc1, C9H10N2O2**

Frequencies (harmonic, cm-1): 36, 45, 70, 103, 201, 221, 244, 323, 367, 382, 417, 469, 483, 512, 554, 614, 617, 623, 702, 722, 762, 808, 829, 834, 874, 901, 902, 979, 998, 1007, 1016, 1024, 1046, 1083, 1103, 1123, 1136, 1168, 1171, 1189, 1225, 1256, 1333, 1343, 1353, 1416, 1487, 1492, 1527, 1614, 1642, 1649, 1776, 3149, 3186, 3193, 3206, 3213, 3213, 3232, 3253, 3582, 3725
Zero-point energy: 4.942 eV
Entropy at 298.15 K (vibrations below 60 cm^-1 counted as 60): 444.5 J/(mol K)
Rotational constants (GHz): 1.675, 0.468, 0.402

**NC(=O)[C@@H]1C[N@]1Oc1ccccc1, C9H10N2O2**

Frequencies (harmonic, cm-1): 36, 48, 58, 126, 154, 234, 254, 344, 396, 418, 435, 467, 492, 519, 578, 583, 616, 621, 705, 725, 766, 774, 816, 840, 843, 895, 909, 983, 996, 999, 1015, 1027, 1044, 1094, 1099, 1127, 1130, 1167, 1170, 1186, 1240, 1259, 1307, 1333, 1350, 1437, 1491, 1494, 1525, 1637, 1639, 1648, 1779, 3150, 3174, 3185, 3192, 3206, 3213, 3229, 3254, 3573, 3700
Zero-point energy: 4.941 eV
Entropy at 298.15 K (vibrations below 60 cm^-1 counted as 60): 442.3 J/(mol K)
Rotational constants (GHz): 1.584, 0.553, 0.515